Reaction energies (computed, gas phase, 298.15 K, from a machine-learned potential, ±0.6 kcal/mol)

reaction: heat of reaction (kcal/mol)
- C=CCC#CCSC + hydrogen peroxide (OO) = C=CCC#CCS(C)=O + water (O): -52.8
- C=CCC#CCSC + water (O) = CSCC#CCCCO: -9.1
- CC#CCC(F)(F)F + methane (C) = C#CCC(F)(F)F + ethane (CC): 7.6
- CC#CCC(F)(F)F + chlorine (ClCl) = FC(F)(F)CC#CCCl + hydrogen chloride (Cl): -23.4
- CC(=O)CC#CCBr + hydrogen cyanide (C#N) = CC(O)(C#N)CC#CCBr: -12.0
- CC(=O)CC#CCBr + methylamine (CN) = CN=C(C)CC#CCBr + water (O): -0.7